**Reaction thermochemistry, calculated (isolated molecules, 298.15 K, from a machine-learned potential, ±3 kJ/mol)**

{"reaction": "CC(=O)ON1CC1 + ClCl -> CC(=O)ON1CC1Cl + Cl", "type": "chlorination of a saturated carbon", "reaction_enthalpy_kj_per_mol": -114, "delta_g_kj_per_mol": -113}
{"reaction": "CC(=O)ON1CC1 + ClCl -> O=C(CCl)ON1CC1 + Cl", "type": "chlorination of a saturated carbon", "reaction_enthalpy_kj_per_mol": -96, "delta_g_kj_per_mol": -93}
{"reaction": "FC(F)(F)c1ccc[nH]1 + O[N+](=O)[O-] -> O=[N+]([O-])c1c[nH]c(C(F)(F)F)c1 + O", "type": "nitration of the aromatic ring with nitric acid", "reaction_enthalpy_kj_per_mol": -119, "delta_g_kj_per_mol": -113}
{"reaction": "FC(F)(F)c1ccc[nH]1 + C -> Cc1ccc[nH]1 + FC(F)F", "type": "exchange of groups with methane", "reaction_enthalpy_kj_per_mol": 18, "delta_g_kj_per_mol": 10}
{"reaction": "Oc1csc(C2CC2)n1 + ClCl -> Oc1nc(C2CC2)sc1Cl + Cl", "type": "chlorination of the aromatic ring", "reaction_enthalpy_kj_per_mol": -98, "delta_g_kj_per_mol": -96}
{"reaction": "Oc1csc(C2CC2)n1 + [H][H] -> CCCc1nc(O)cs1", "type": "opening of the three-membered ring with hydrogen", "reaction_enthalpy_kj_per_mol": -146, "delta_g_kj_per_mol": -115}
{"reaction": "CSC1CCC(=O)N1 + ClCl -> CSC1CC(Cl)C(=O)N1 + Cl", "type": "chlorination of a saturated carbon", "reaction_enthalpy_kj_per_mol": -111, "delta_g_kj_per_mol": -110}
{"reaction": "CSC1CCC(=O)N1 + OO -> CS(=O)C1CCC(=O)N1 + O", "type": "oxidation of the sulfur atom with hydrogen peroxide", "reaction_enthalpy_kj_per_mol": -215, "delta_g_kj_per_mol": -209}